Computed conformers of C=C(/C=C\O)C(N)=O (isolated molecules, atoms numbered as in the SMILES, hydrogens last, ±0.4 kJ/mol)

conformer  shape                                                                                                   energy above the lowest (kJ/mol)
1          C1-C2-C3-C4 166°; C3-C4-O5-H13 -3°; C1-C2-C6-N7 33°; C2-C6-N7-H14 178°; hydrogen bond O5-H···O8 1.65 Å  0.00
2          C1-C2-C3-C4 51°; C3-C4-O5-H13 1°; C1-C2-C6-N7 -168°; C2-C6-N7-H14 173°                                  20.21
3          C1-C2-C3-C4 -38°; C3-C4-O5-H13 -5°; C1-C2-C6-N7 34°; C2-C6-N7-H14 21°                                   26.26
4          C1-C2-C3-C4 -6°; C3-C4-O5-H13 -179°; C1-C2-C6-N7 27°; C2-C6-N7-H14 173°                                 27.64
5          C1-C2-C3-C4 36°; C3-C4-O5-H13 8°; C1-C2-C6-N7 26°; C2-C6-N7-H14 23°                                     28.20